# Dissociation curves (computed, gas phase, molecules kept rigid in the shapes that they have in contact, zero with the same shapes far apart, ±0.004 eV)

## C[NH3+] and BrBr, H···Br

distance (Å): interaction energy (eV)
2.08: -0.217
2.28: -0.356
2.48: -0.387
2.68: -0.368
2.88: -0.330
3.18: -0.266
3.48: -0.210
3.98: -0.142
4.48: -0.098
5.48: -0.051
6.48: -0.024
8.48: -0.010

## [SiH3]OCC1CC1 and FC(F)F, Si···C

3.51: -0.089
3.71: -0.144
3.91: -0.157
4.11: -0.150
4.31: -0.135
4.61: -0.112
4.91: -0.091
5.41: -0.064
5.91: -0.045
6.91: -0.022
7.91: -0.012
9.91: -0.004

## c1ccc2ccccc2c1 and ClCl, C···Cl

2.69: -0.063
2.89: -0.131
3.09: -0.147
3.29: -0.139
3.49: -0.121
3.79: -0.092
4.09: -0.068
4.59: -0.042
5.09: -0.025
6.09: -0.009
7.09: -0.004
9.09: -0.001

## c1cnc[nH]1 and OO, N···H

1.43: -0.138
1.63: -0.411
1.83: -0.469
2.03: -0.439
2.23: -0.379
2.53: -0.285
2.83: -0.209
3.33: -0.126
3.83: -0.079
4.83: -0.036
5.83: -0.019
7.83: -0.008

## C[N+](=O)[O-] and [SiH4], O···Si

2.93: -0.034
3.13: -0.081
3.33: -0.091
3.53: -0.084
3.73: -0.072
4.03: -0.053
4.33: -0.037
4.83: -0.021
5.33: -0.012
6.33: -0.005
7.33: -0.002
9.33: -0.001

## BC[Si](C)(C)C and F, B···H

2.09: -0.072
2.29: -0.163
2.49: -0.183
2.69: -0.172
2.89: -0.149
3.19: -0.113
3.49: -0.082
3.99: -0.047
4.49: -0.028
5.49: -0.010
6.49: -0.004
8.49: -0.002